A relaxed molecule, calculated positions (Å). Atoms in no particular order

atom x y z
C1 0.112 1.444 0.342
H2 -3.271 1.588 0.683
H3 -0.728 3.878 -1.881
C4 0.680 -1.253 -0.604
H5 -0.127 -0.737 -1.107
H6 2.224 -1.328 0.785
H7 -0.206 -4.823 -0.966
C8 1.307 0.683 0.867
C9 -0.340 -3.817 -0.575
H10 2.211 1.232 0.579
C11 -0.842 3.113 -1.127
C12 0.261 2.433 -0.626
H13 -1.265 -3.389 -0.949
H14 1.336 1.710 2.833
H15 1.247 2.673 -1.001
C16 -2.280 1.817 0.321
C17 -1.168 1.145 0.811
C18 1.437 -0.721 0.352
Cl19 -3.485 3.636 -1.266
O20 2.212 -3.350 -0.550
O21 0.925 -2.839 -2.617
C22 1.279 0.703 2.385
O23 1.177 -0.282 3.073
H24 -1.301 0.376 1.562
H25 -0.309 -3.819 0.510
C26 -2.106 2.798 -0.648
S27 1.021 -2.874 -1.188

Bonds of each atom but hydrogen, with their lengths:
C1: C8 1.511, C12 1.392, C17 1.396
C4: H5 1.082, C18 1.330, S27 1.756
C8: C1 1.511, H10 1.096, C18 1.501, C22 1.518
C9: H7 1.088, H13 1.086, H25 1.085, S27 1.766
C11: H3 1.080, C12 1.389, C26 1.388
C12: C1 1.392, C11 1.389, H15 1.082
C16: H2 1.080, C17 1.389, C26 1.390
C17: C1 1.396, C16 1.389, H24 1.083
C18: C4 1.330, H6 1.084, C8 1.501
Cl19: C26 1.728
O20: S27 1.433
O21: S27 1.433
C22: C8 1.518, H14 1.104, O23 1.206
O23: C22 1.206
C26: C11 1.388, C16 1.390, Cl19 1.728
S27: C4 1.756, C9 1.766, O20 1.433, O21 1.433

Double bonds: C4=C18, O20=S27, O21=S27, C22=O23
Aromatic bonds: C1:C12, C1:C17, C11:C12, C11:C26, C16:C17, C16:C26

C8 [C@H]: H10, C22, C1 anticlockwise seen from C18
C4=C18 E: S27 and C8 on opposite sides

SMILES: CS(=O)(=O)/C=C/[C@H](C=O)c1ccc(Cl)cc1

Atoms in the order of the SMILES: C9, S27, O20, O21, C4, C18, C8, C22, O23, C1, C17, C16, C26, Cl19, C11, C12